Computed molecules in contact (isolated molecules, best geometry found, against the relaxed molecules far apart, ±0.4 kJ/mol):

pair	energy gained on contact (kJ/mol)	closest contact
C#CC[SiH3] with Oc1ccccc1 (phenol)	26.7	C···H 2.34 Å
C=C (ethylene) with Oc1ccccc1 (phenol)	15.6	C···H 2.43 Å
C[C@@H](F)S with Br (hydrogen bromide)	16.9	S···H 2.42 Å
SCCCl with c1cc[nH]c1 (pyrrole)	24.6	H···C 2.61 Å
C[C@@H](Cl)[S@@](C)=O with Oc1ccccc1 (phenol)	47.7	O···H 1.80 Å
N/C=C/C=C/O with N (ammonia)	20.0	H···N 2.16 Å
C[C@@](O)(Br)C#N with F (hydrogen fluoride)	31.8	N···H 1.84 Å
COC(=N)CCl with CSC (dimethyl sulfide)	18.6	H···H 2.63 Å

23
C#CC[SiH3] and Oc1ccccc1, energy gained on contact 26.7 kJ/mol
C -2.71 -0.21 -1.93
C -1.58 -0.62 -2.04
C -0.19 -1.05 -2.16
Si 0.87 0.30 -2.96
H -3.71 0.13 -1.85
H -0.13 -1.95 -2.76
H 0.21 -1.28 -1.18
H 0.38 0.56 -4.32
H 0.78 1.53 -2.15
H 2.27 -0.17 -3.01
O -1.60 -1.20 1.08
C -0.57 -0.43 1.52
C -0.21 0.76 0.90
C 0.87 1.50 1.39
C 1.58 1.06 2.50
C 1.20 -0.13 3.13
C 0.13 -0.87 2.64
H -1.95 -0.83 0.26
H -0.76 1.11 0.04
H 1.15 2.42 0.90
H 2.41 1.63 2.88
H 1.74 -0.48 3.99
H -0.17 -1.80 3.11

19
C=C and Oc1ccccc1, energy gained on contact 15.6 kJ/mol
C 1.01 2.94 1.24
C 1.70 2.17 2.08
H 1.50 3.59 0.54
H -0.07 2.94 1.24
H 1.21 1.51 2.79
H 2.78 2.17 2.08
O 1.41 0.25 -0.71
C 0.30 -0.53 -0.75
C -0.70 -0.44 0.21
C -1.82 -1.27 0.12
C -1.93 -2.19 -0.92
C -0.92 -2.27 -1.87
C 0.19 -1.45 -1.79
H 1.35 0.86 0.03
H -0.62 0.27 1.02
H -2.60 -1.20 0.87
H -2.80 -2.84 -0.98
H -1.00 -2.99 -2.68
H 0.99 -1.50 -2.52

11
C[C@@H](F)S and Br, energy gained on contact 16.9 kJ/mol
C 0.85 -0.94 -0.46
C -0.46 -0.61 0.21
F -1.05 -1.77 0.67
S -0.17 0.53 1.59
H 1.55 -1.35 0.26
H 1.28 -0.05 -0.91
H 0.67 -1.68 -1.24
H -1.17 -0.15 -0.48
H -1.46 0.80 1.82
Br -0.04 2.94 -1.36
H -0.01 2.26 -0.10